Electron affinities of radicals, computed (gas phase, 298.15 K, machine-learned potential, ±2 kJ/mol)

| radical | anion | electron affinity (kJ/mol) |
| --- | --- | --- |
| CC(=O)Nc1nc(C[O])c[nH]1 | CC(=O)Nc1nc(C[O-])c[nH]1 | 185.6 |
| [CH2]C(=O)Nc1nc(CO)c[nH]1 | [CH2-]C(=O)Nc1nc(CO)c[nH]1 | 230.1 |
| N#CN1CCN(C[O])CC1 | N#CN1CCN(C[O-])CC1 | 248.9 |
| CC(=O)NC1=NC(CO)=C[N]1 | CC(=O)Nc1nc(CO)c[n-]1 | 270.1 |
| [NH]c1nc(C(=O)O)cs1 | [NH-]c1nc(C(=O)O)cs1 | 273.9 |
| CC(=O)[N]c1nc(CO)c[nH]1 | CC(=O)[N-]c1nc(CO)c[nH]1 | 282.5 |
| Nc1nc(C([O])=O)cs1 | Nc1nc(C(=O)[O-])cs1 | 340.5 |